Bonds broken and formed, calculated (isolated molecules, 298.15 K, bond dissociation enthalpies in kcal/mol, machine-learned potential, ±0.5 kcal/mol)

FC(F)C1CCNCC1 + chloromethane, CCl → CC1(C(F)F)CCNCC1 + hydrogen chloride, Cl
Broken: C-H in FC(F)C1CCNCC1 99.1, C-Cl in chloromethane, CCl 83.6
Formed: C-C in CC1(C(F)F)CCNCC1 87.3, H-Cl in hydrogen chloride, Cl 103.0
ΔH = 182.7 - 190.3 = -7.6 kcal/mol